# Calculated electron affinities of radicals (gas phase, 298.15 K, ±0.4 kcal/mol)

radical: anion; electron affinity (kcal/mol)
C=C([O])CCCl: C=C([O-])CCCl; 50.1
C=C([O])CCO: C=C([O-])CCO; 52.6